# Vibrations, computed (gas phase, harmonic)

## COC(=O)[C@@H]1CC[C@@H]2CC[C@@H](NC(=O)c3ccnc(CN)c3)C[C@@H]21, C18H25N3O3

Vibrational wavenumbers, cm⁻¹: 13, 16, 21, 35, 49, 57, 78, 90, 118, 145, 152, 160, 180, 192, 202, 208, 221, 260, 266, 307, 314, 341, 360, 368, 394, 396, 410, 429, 451, 464, 494, 534, 547, 570, 600, 636, 660, 686, 712, 748, 766, 772, 805, 820, 855, 858, 863, 881, 888, 896, 918, 928, 938, 951, 958, 974, 986, 997, 1012, 1025, 1033, 1053, 1069, 1070, 1090, 1106, 1119, 1128, 1137, 1146, 1160, 1176, 1183, 1186, 1203, 1207, 1220, 1226, 1237, 1250, 1260, 1263, 1279, 1302, 1306, 1319, 1320, 1328, 1346, 1349, 1358, 1366, 1370, 1377, 1392, 1396, 1397, 1405, 1413, 1441, 1479, 1488, 1489, 1495, 1496, 1497, 1503, 1507, 1509, 1518, 1542, 1606, 1650, 1672, 1730, 1784, 3002, 3005, 3035, 3040, 3046, 3048, 3049, 3050, 3061, 3065, 3086, 3090, 3098, 3101, 3103, 3113, 3118, 3147, 3171, 3181, 3194, 3203, 3494, 3576, 3651
Zero-point energy: 1104 kJ/mol
Entropy at 298.15 K (vibrations below 60 cm^-1 counted as 60): 663.5 J/(mol K)
Rotational constants (GHz): 0.469, 0.101, 0.092

## COC(=O)[C@@H]1CC[C@H]2CC[C@@H](NC(=O)c3ccnc(CN)c3)C[C@@H]21, C18H25N3O3

Vibrational wavenumbers, cm⁻¹: 15, 20, 24, 33, 45, 54, 69, 86, 118, 131, 151, 156, 178, 190, 203, 224, 229, 257, 277, 306, 316, 337, 347, 379, 388, 389, 406, 420, 443, 487, 501, 504, 543, 547, 634, 643, 669, 688, 711, 758, 773, 792, 806, 807, 841, 861, 865, 884, 890, 895, 921, 930, 935, 942, 953, 963, 982, 988, 1011, 1014, 1021, 1048, 1072, 1093, 1104, 1116, 1123, 1124, 1131, 1145, 1154, 1174, 1177, 1185, 1202, 1208, 1219, 1233, 1235, 1241, 1265, 1274, 1291, 1296, 1302, 1319, 1321, 1326, 1339, 1352, 1357, 1370, 1378, 1387, 1390, 1396, 1406, 1411, 1420, 1442, 1479, 1486, 1489, 1489, 1494, 1496, 1499, 1507, 1508, 1509, 1544, 1605, 1650, 1670, 1731, 1782, 2994, 2997, 3014, 3028, 3032, 3037, 3051, 3064, 3070, 3073, 3073, 3084, 3097, 3098, 3102, 3103, 3127, 3146, 3170, 3180, 3191, 3202, 3495, 3578, 3647
Zero-point energy: 1104 kJ/mol
Entropy at 298.15 K (vibrations below 60 cm^-1 counted as 60): 665.4 J/(mol K)
Rotational constants (GHz): 0.462, 0.099, 0.093

## COC(=O)[C@@H]1CC[C@H]2CC[C@@H](NC(=O)c3ccnc(CN)c3)C[C@H]21, C18H25N3O3

Vibrational wavenumbers, cm⁻¹: 14, 20, 26, 33, 38, 54, 60, 86, 106, 130, 148, 160, 162, 182, 205, 214, 229, 252, 273, 302, 313, 324, 343, 348, 378, 400, 401, 438, 449, 464, 476, 509, 557, 586, 624, 647, 678, 694, 729, 758, 773, 786, 800, 816, 819, 858, 875, 889, 892, 896, 916, 921, 931, 941, 955, 964, 988, 1001, 1012, 1021, 1033, 1044, 1071, 1084, 1108, 1111, 1114, 1126, 1132, 1153, 1159, 1175, 1181, 1185, 1198, 1211, 1217, 1232, 1238, 1261, 1263, 1267, 1273, 1290, 1300, 1309, 1324, 1328, 1340, 1348, 1364, 1369, 1378, 1384, 1392, 1396, 1403, 1408, 1415, 1436, 1479, 1486, 1488, 1489, 1493, 1496, 1502, 1508, 1511, 1517, 1550, 1609, 1647, 1673, 1731, 1783, 3011, 3016, 3027, 3043, 3048, 3052, 3056, 3056, 3064, 3073, 3073, 3080, 3088, 3092, 3095, 3102, 3129, 3145, 3176, 3178, 3179, 3220, 3494, 3576, 3639
Zero-point energy: 1104 kJ/mol
Entropy at 298.15 K (vibrations below 60 cm^-1 counted as 60): 670.6 J/(mol K)
Rotational constants (GHz): 0.543, 0.085, 0.079

## COC(=O)[C@@H]1CC[C@@H]2CCCCC[C@@H]2C[C@H]1C(F)(F)F, C15H23F3O2

Vibrational wavenumbers, cm⁻¹: 28, 48, 62, 70, 92, 106, 130, 151, 163, 182, 199, 215, 231, 257, 276, 282, 304, 311, 346, 368, 376, 402, 429, 448, 464, 500, 514, 536, 579, 602, 614, 685, 719, 738, 768, 805, 828, 849, 852, 874, 898, 915, 925, 940, 965, 973, 985, 1016, 1036, 1048, 1072, 1090, 1096, 1102, 1123, 1139, 1143, 1147, 1176, 1185, 1186, 1209, 1211, 1219, 1231, 1233, 1248, 1259, 1272, 1296, 1298, 1305, 1321, 1321, 1330, 1342, 1366, 1372, 1379, 1381, 1392, 1400, 1401, 1403, 1411, 1413, 1425, 1441, 1480, 1487, 1488, 1492, 1495, 1496, 1497, 1503, 1508, 1509, 1514, 1788, 2985, 3010, 3012, 3015, 3016, 3021, 3025, 3026, 3040, 3047, 3058, 3060, 3062, 3066, 3067, 3070, 3072, 3077, 3084, 3086, 3094, 3149, 3181
Zero-point energy: 975 kJ/mol
Entropy at 298.15 K (vibrations below 60 cm^-1 counted as 60): 584.6 J/(mol K)
Rotational constants (GHz): 0.499, 0.230, 0.186

## COC(=O)[C@@H]1CC[C@@H]2CCCCC[C@H]2C[C@@H]1C(F)(F)F, C15H23F3O2

Vibrational wavenumbers, cm⁻¹: 22, 43, 66, 74, 87, 108, 135, 158, 165, 191, 205, 216, 222, 257, 272, 287, 295, 297, 326, 348, 359, 400, 426, 449, 481, 493, 517, 522, 564, 587, 604, 698, 720, 756, 780, 796, 829, 842, 851, 862, 880, 902, 920, 947, 969, 975, 1000, 1022, 1035, 1050, 1065, 1069, 1094, 1104, 1122, 1142, 1148, 1158, 1174, 1184, 1185, 1198, 1210, 1217, 1232, 1246, 1252, 1262, 1283, 1294, 1303, 1310, 1326, 1329, 1351, 1357, 1363, 1372, 1378, 1384, 1392, 1393, 1394, 1403, 1407, 1424, 1428, 1431, 1480, 1486, 1488, 1490, 1491, 1494, 1496, 1502, 1507, 1509, 1516, 1785, 2997, 3010, 3013, 3015, 3019, 3021, 3024, 3044, 3050, 3056, 3058, 3060, 3062, 3064, 3066, 3069, 3070, 3072, 3090, 3104, 3117, 3149, 3182
Zero-point energy: 975 kJ/mol
Entropy at 298.15 K (vibrations below 60 cm^-1 counted as 60): 584.1 J/(mol K)
Rotational constants (GHz): 0.590, 0.212, 0.190